**Bond dissociation enthalpies, computed (isolated molecules, 298.15 K, machine-learned potential, ±2 kJ/mol)**

**CC(C)c1ccc(CF)o1**

bond,radicals formed,bond dissociation enthalpy (kJ/mol)
C-C,methyl radical ([CH3]) + C[CH]c1ccc(CF)o1,310.0
C-H,C[C](C)c1ccc(CF)o1 + hydrogen atom ([H]),346.7
C-H,CC(C)c1ccc([CH]F)o1 + hydrogen atom ([H]),364.9
C-F,[CH2]c1ccc(C(C)C)o1 + fluorine atom ([F]),397.8
C-H,[CH2]C(C)c1ccc(CF)o1 + hydrogen atom ([H]),428.2
C-C,isopropyl radical (C[CH]C) + FCc1cc[c]o1,464.3
C-C,CC(C)c1cc[c]o1 + [CH2]F,468.9
C-H,CC(C)c1c[c]c(CF)o1 + hydrogen atom ([H]),501.0
C-H,CC(C)c1[c]cc(CF)o1 + hydrogen atom ([H]),501.6

**CC(C)c1ccc(N)o1**

bond,radicals formed,bond dissociation enthalpy (kJ/mol)
C-C,methyl radical ([CH3]) + C[CH]c1ccc(N)o1,301.9
N-H,CC(C)c1ccc([NH])o1 + hydrogen atom ([H]),321.3
C-H,C[C](C)c1ccc(N)o1 + hydrogen atom ([H]),339.9
C-H,[CH2]C(C)c1ccc(N)o1 + hydrogen atom ([H]),427.9
C-N,CC(C)c1cc[c]o1 + amino radical ([NH2]),460.5
C-C,isopropyl radical (C[CH]C) + Nc1cc[c]o1,463.2
C-H,CC(C)c1[c]cc(N)o1 + hydrogen atom ([H]),497.7
C-H,CC(C)c1c[c]c(N)o1 + hydrogen atom ([H]),501.9

**CC(C)c1ccc(S)o1**

bond,radicals formed,bond dissociation enthalpy (kJ/mol)
S-H,CC(C)c1ccc([S])o1 + hydrogen atom ([H]),299.1
C-C,methyl radical ([CH3]) + C[CH]c1ccc(S)o1,308.5
C-H,C[C](C)c1ccc(S)o1 + hydrogen atom ([H]),345.3
C-S,CC(C)c1cc[c]o1 + sulfanyl radical ([SH]),397.2
C-H,[CH2]C(C)c1ccc(S)o1 + hydrogen atom ([H]),428.2
C-C,isopropyl radical (C[CH]C) + Sc1cc[c]o1,462.9
C-H,CC(C)c1[c]cc(S)o1 + hydrogen atom ([H]),500.2
C-H,CC(C)c1c[c]c(S)o1 + hydrogen atom ([H]),502.3

**CC(C)c1ccc([N+](=O)[O-])o1**

bond,radicals formed,bond dissociation enthalpy (kJ/mol)
C-C,methyl radical ([CH3]) + C[CH]c1ccc([N+](=O)[O-])o1,304.7
C-N,CC(C)c1cc[c]o1 + O=[N+][O-],319.8
C-H,C[C](C)c1ccc([N+](=O)[O-])o1 + hydrogen atom ([H]),339.4
C-H,[CH2]C(C)c1ccc([N+](=O)[O-])o1 + hydrogen atom ([H]),430.4
C-C,isopropyl radical (C[CH]C) + O=[N+]([O-])c1cc[c]o1,471.8
C-H,CC(C)c1[c]cc([N+](=O)[O-])o1 + hydrogen atom ([H]),503.7
C-H,CC(C)c1c[c]c([N+](=O)[O-])o1 + hydrogen atom ([H]),508.6

**2-isopropylfuran (CC(C)c1ccco1)**

bond,radicals formed,bond dissociation enthalpy (kJ/mol)
C-C,methyl radical ([CH3]) + C[CH]c1ccco1,309.8
C-H,C[C](C)c1ccco1 + hydrogen atom ([H]),346.4
C-H,[CH2]C(C)c1ccco1 + hydrogen atom ([H]),429.3
C-C,isopropyl radical (C[CH]C) + [c]1ccco1,461.7
C-H,CC(C)c1cc[c]o1 + hydrogen atom ([H]),499.1
C-H,CC(C)c1c[c]co1 + hydrogen atom ([H]),500.7
C-H,CC(C)c1[c]cco1 + hydrogen atom ([H]),501.3

**CCc1ccc(-c2ccc(F)cc2)o1**

bond,radicals formed,bond dissociation enthalpy (kJ/mol)
C-C,methyl radical ([CH3]) + [CH2]c1ccc(-c2ccc(F)cc2)o1,304.9
C-H,C[CH]c1ccc(-c2ccc(F)cc2)o1 + hydrogen atom ([H]),347.8
C-H,[CH2]Cc1ccc(-c2ccc(F)cc2)o1 + hydrogen atom ([H]),427.3
C-C,ethyl radical ([CH2]C) + Fc1ccc(-c2cc[c]o2)cc1,469.4
C-H,CCc1ccc(-c2[c]cc(F)cc2)o1 + hydrogen atom ([H]),473.0
C-H,CCc1ccc(-c2c[c]c(F)cc2)o1 + hydrogen atom ([H]),481.7
C-H,CCc1c[c]c(-c2ccc(F)cc2)o1 + hydrogen atom ([H]),499.5
C-H,CCc1[c]cc(-c2ccc(F)cc2)o1 + hydrogen atom ([H]),501.5
C-F,CCc1ccc(-c2cc[c]cc2)o1 + fluorine atom ([F]),530.0
C-C,CCc1cc[c]o1 + Fc1cc[c]cc1,537.0